Calculated conformers (gas phase, atoms numbered as in the SMILES, hydrogens last, from a machine-learned potential, ±0.1 kcal/mol)

**O=C(O[C@@H]1CC[C@@H]2CCS[C@@H]2N1)c1cc[nH]c1**

conformer	shape	energy above the lowest (kcal/mol)
1	O1-C2-O3-C4 0°; C2-O3-C4-C5 -82°; O1-C2-C13-C14 2°; O3 on C4 equatorial; C8 on C7 axial; S10 on C11 equatorial	0.00
2	O1-C2-O3-C4 8°; C2-O3-C4-C5 -148°; O1-C2-C13-C14 1°; O3 on C4 equatorial; C8 on C7 axial; S10 on C11 equatorial	0.47
3	O1-C2-O3-C4 4°; C2-O3-C4-C5 -80°; O1-C2-C13-C14 -178°	1.86
4	O1-C2-O3-C4 2°; C2-O3-C4-C5 -82°; O1-C2-C13-C14 -179°	3.57
5	O1-C2-O3-C4 2°; C2-O3-C4-C5 -82°; O1-C2-C13-C14 -179°	3.66

**O=C(O[C@@H]1CC[C@H]2CCS[C@@H]2N1)c1cc[nH]c1**

conformer	shape	energy above the lowest (kcal/mol)
1	O1-C2-O3-C4 -2°; C2-O3-C4-C5 -168°; O1-C2-C13-C14 -179°; O3 on C4 equatorial; C8 on C7 equatorial; S10 on C11 equatorial; hydrogen bond N12-H···O1 2.28 Å	0.00
2	O1-C2-O3-C4 -2°; C2-O3-C4-C5 -167°; O1-C2-C13-C14 1°; O3 on C4 equatorial; C8 on C7 equatorial; S10 on C11 equatorial	0.01
3	O1-C2-O3-C4 0°; C2-O3-C4-C5 -83°; O1-C2-C13-C14 -1°; O3 on C4 equatorial; C8 on C7 equatorial; S10 on C11 equatorial	1.42

**O=C(O[C@@H]1CC[C@H]2CCS[C@H]2N1)c1cc[nH]c1**

conformer	shape	energy above the lowest (kcal/mol)
1	O1-C2-O3-C4 -4°; C2-O3-C4-C5 -170°; O1-C2-C13-C14 1°; O3 on C4 equatorial; C8 on C7 equatorial; S10 on C11 axial; hydrogen bond N12-H···O1 2.25 Å	0.00
2	O1-C2-O3-C4 3°; C2-O3-C4-C5 -79°; O1-C2-C13-C14 -180°	2.25
3	O1-C2-O3-C4 2°; C2-O3-C4-C5 -172°; O1-C2-C13-C14 -1°	2.26
4	O1-C2-O3-C4 2°; C2-O3-C4-C5 -77°; O1-C2-C13-C14 1°	2.27
5	O1-C2-O3-C4 1°; C2-O3-C4-C5 -75°; O1-C2-C13-C14 179°	2.69

**O=C(O[C@@H]1CC[C@@H]2CSCC[C@@H]2C1)[C@@]1(O)CCNC[C@H](B(O)O)C1**

conformer	shape	energy above the lowest (kcal/mol)
1	O1-C2-O3-C4 0°; C2-O3-C4-C5 -78°; O1-C2-C14-O15 10°; C2-C14-O15-H40 -18°; C19-C20-B21-O22 -6°; hydrogen bond O15-H···O1 2.04 Å; hydrogen bond O22-H···N18 1.88 Å	0.00
2	O1-C2-O3-C4 7°; C2-O3-C4-C5 -165°; O1-C2-C14-O15 5°; C2-C14-O15-H40 -2°; C19-C20-B21-O22 -178°; hydrogen bond O15-H···O1 2.00 Å	3.91
3	O1-C2-O3-C4 2°; C2-O3-C4-C5 -158°; O1-C2-C14-O15 7°; C2-C14-O15-H40 -9°; C19-C20-B21-O22 8°; hydrogen bond O15-H···O1 1.99 Å; hydrogen bond N18-H···O22 2.26 Å	5.17
4	O1-C2-O3-C4 5°; C2-O3-C4-C5 -164°; O1-C2-C14-O15 20°; C2-C14-O15-H40 -26°; C19-C20-B21-O22 -13°; hydrogen bond O15-H···O1 2.09 Å	7.11
5	O1-C2-O3-C4 -1°; C2-O3-C4-C5 -158°; O1-C2-C14-O15 -154°; C2-C14-O15-H40 -49°; C19-C20-B21-O22 27°	8.44

**O=C(O[C@@H]1CC[C@@H]2CSCC[C@@H]2C1)[C@]1(O)CCNC[C@@H](B(O)O)C1**

conformer	shape	energy above the lowest (kcal/mol)
1	O1-C2-O3-C4 -3°; C2-O3-C4-C5 -82°; O1-C2-C14-O15 -22°; C2-C14-O15-H40 30°; C19-C20-B21-O22 -170°; hydrogen bond O15-H···O1 2.13 Å	0.00
2	O1-C2-O3-C4 -1°; C2-O3-C4-C5 63°; O1-C2-C14-O15 -153°; C2-C14-O15-H40 -35°; C19-C20-B21-O22 -19°	0.94
3	O1-C2-O3-C4 3°; C2-O3-C4-C5 -168°; O1-C2-C14-O15 146°; C2-C14-O15-H40 55°; C19-C20-B21-O22 1°	1.21
4	O1-C2-O3-C4 1°; C2-O3-C4-C5 -158°; O1-C2-C14-O15 3°; C2-C14-O15-H40 -1°; C19-C20-B21-O22 166°; hydrogen bond O15-H···O1 1.98 Å	1.78
5	O1-C2-O3-C4 -4°; C2-O3-C4-C5 -71°; O1-C2-C14-O15 1°; C2-C14-O15-H40 -2°; C19-C20-B21-O22 158°; hydrogen bond O15-H···O1 2.00 Å	2.98

**O=C(O[C@@H]1CC[C@@H]2N[C@H](Cc3ncon3)N[C@H]21)c1ccccn1**

conformer	shape	energy above the lowest (kcal/mol)
1	O1-C2-O3-C4 -1°; C2-O3-C4-C5 176°; N8-C9-C10-C11 -67°; C9-C10-C11-N12 75°; O1-C2-C18-C19 -2°	0.00
2	O1-C2-O3-C4 3°; C2-O3-C4-C5 -166°; N8-C9-C10-C11 -74°; C9-C10-C11-N12 -115°; O1-C2-C18-C19 3°; hydrogen bond N8-H···N15 2.27 Å	0.53
3	O1-C2-O3-C4 2°; C2-O3-C4-C5 -165°; N8-C9-C10-C11 179°; C9-C10-C11-N12 -51°; O1-C2-C18-C19 -8°	0.95
4	O1-C2-O3-C4 -1°; C2-O3-C4-C5 -77°; N8-C9-C10-C11 55°; C9-C10-C11-N12 41°; O1-C2-C18-C19 -5°	1.04
5	O1-C2-O3-C4 2°; C2-O3-C4-C5 -165°; N8-C9-C10-C11 174°; C9-C10-C11-N12 158°; O1-C2-C18-C19 -5°	1.73